Computed conformers (gas phase, atoms numbered as in the SMILES, hydrogens last, from a machine-learned potential, ±0.1 kcal/mol):

**C=C(CO/C=C/CC(C)=O)c1ccc(C)cc1**

conformer: shape | energy above the lowest (kcal/mol)
- 1: C1-C2-C3-O4 -149°; C2-C3-O4-C5 62°; C3-O4-C5-C6 3°; C5-C6-C7-C8 107°; C6-C7-C8-C9 -85° | 0.00
- 2: C1-C2-C3-O4 146°; C2-C3-O4-C5 -66°; C3-O4-C5-C6 -1°; C5-C6-C7-C8 -108°; C6-C7-C8-C9 63° | 0.28
- 3: C1-C2-C3-O4 144°; C2-C3-O4-C5 -63°; C3-O4-C5-C6 -6°; C5-C6-C7-C8 -121°; C6-C7-C8-C9 166° | 0.76
- 4: C1-C2-C3-O4 2°; C2-C3-O4-C5 179°; C3-O4-C5-C6 1°; C5-C6-C7-C8 116°; C6-C7-C8-C9 -83° | 1.20
- 5: C1-C2-C3-O4 137°; C2-C3-O4-C5 -52°; C3-O4-C5-C6 148°; C5-C6-C7-C8 104°; C6-C7-C8-C9 50° | 1.28

**C=C(CO/C=C\CC(C)=O)c1ccc(Cl)cc1**

- 1: C1-C2-C3-O4 -129°; C2-C3-O4-C5 63°; C3-O4-C5-C6 -137°; C5-C6-C7-C8 137°; C6-C7-C8-C9 179° | 0.00
- 2: C1-C2-C3-O4 129°; C2-C3-O4-C5 148°; C3-O4-C5-C6 -142°; C5-C6-C7-C8 116°; C6-C7-C8-C9 179° | 1.33
- 3: C1-C2-C3-O4 129°; C2-C3-O4-C5 147°; C3-O4-C5-C6 -143°; C5-C6-C7-C8 117°; C6-C7-C8-C9 -179° | 1.33
- 4: C1-C2-C3-O4 109°; C2-C3-O4-C5 -69°; C3-O4-C5-C6 148°; C5-C6-C7-C8 48°; C6-C7-C8-C9 47° | 2.17

**C=C(CO/C=C\CC(C)=O)c1ccco1**

- 1: C1-C2-C3-O4 -124°; C2-C3-O4-C5 65°; C3-O4-C5-C6 -161°; C5-C6-C7-C8 80°; C6-C7-C8-C9 37° | 0.00
- 2: C1-C2-C3-O4 -121°; C2-C3-O4-C5 69°; C3-O4-C5-C6 -180°; C5-C6-C7-C8 106°; C6-C7-C8-C9 -78° | 0.37
- 3: C1-C2-C3-O4 125°; C2-C3-O4-C5 -66°; C3-O4-C5-C6 150°; C5-C6-C7-C8 47°; C6-C7-C8-C9 47° | 0.59
- 4: C1-C2-C3-O4 6°; C2-C3-O4-C5 78°; C3-O4-C5-C6 -170°; C5-C6-C7-C8 -100°; C6-C7-C8-C9 80° | 1.45
- 5: C1-C2-C3-O4 -118°; C2-C3-O4-C5 -177°; C3-O4-C5-C6 160°; C5-C6-C7-C8 98°; C6-C7-C8-C9 -80° | 1.56

**C=C(CO/C=C\CC)C(=O)OC**

- 1: C1-C2-C3-O4 -4°; C2-C3-O4-C5 -80°; C3-O4-C5-C6 166°; C5-C6-C7-C8 -121°; C1-C2-C9-O10 -178° | 0.00
- 2: C1-C2-C3-O4 2°; C2-C3-O4-C5 82°; C3-O4-C5-C6 -163°; C5-C6-C7-C8 -112°; C1-C2-C9-O10 -179° | 0.05
- 3: C1-C2-C3-O4 -1°; C2-C3-O4-C5 179°; C3-O4-C5-C6 167°; C5-C6-C7-C8 -114°; C1-C2-C9-O10 -179° | 0.42
- 4: C1-C2-C3-O4 -1°; C2-C3-O4-C5 179°; C3-O4-C5-C6 168°; C5-C6-C7-C8 119°; C1-C2-C9-O10 -179° | 0.42
- 5: C1-C2-C3-O4 2°; C2-C3-O4-C5 80°; C3-O4-C5-C6 -173°; C5-C6-C7-C8 -111°; C1-C2-C9-O10 0° | 0.51